Calculated isomers of C13H21N3O (gas phase, 298.15 K, machine-learned potential, ±1.1 kJ/mol):

isomer: enthalpy above the lowest of these (kJ/mol)
CC(C)(C)[C@@](C)(c1cncnn1)[C@H]1CCCO1: 0.0
CC(C)(C)[C@@](C)(c1cncnn1)[C@@H]1CCCO1: 0.0